Bonds broken and formed (calculated, gas phase, 298.15 K, bond dissociation enthalpies in kJ/mol, machine-learned potential, ±2 kJ/mol)

C=C(C)C1CCN=N1 + hydrogen peroxide, OO → methanol, CO + C=C(O)C1CCN=N1; broken C-C in C=C(C)C1CCN=N1 416.1, O-O in hydrogen peroxide, OO 209.5; formed C-O in methanol, CO 384.1, C-O in C=C(O)C1CCN=N1 456.1; ΔH 625.6 - 840.2 = -214.6 kJ/mol

CC(C)C1CCN=N1 + water, O → 2-propanol, CC(C)O + C1CN=NC1; broken C-C in CC(C)C1CCN=N1 313.6, O-H in water, O 496.4; formed C-O in 2-propanol, CC(C)O 398.9, C-H in C1CN=NC1 358.9; ΔH 810.0 - 757.8 = 52.2 kJ/mol